Bond strengths of COc1[nH]c(N)cc1C(F)F, calculated (gas phase, 298.15 K, from a machine-learned potential, ±0.02 eV)

bond	radicals formed	bond dissociation enthalpy (eV)
C-O	[CH3] (methyl radical) + Nc1cc(C(F)F)c([O])[nH]1	1.707
C-O	C[O] (methoxy radical) + Nc1cc(C(F)F)[c][nH]1	4.554
C-N	COc1[nH][c]cc1C(F)F + [NH2] (amino radical)	4.722
C-C	COc1[c]cc(N)[nH]1 + F[CH]F	4.877
C-F	COc1[nH]c(N)cc1[CH]F + [F] (fluorine atom)	4.797
C-H	[CH2]Oc1[nH]c(N)cc1C(F)F + [H] (hydrogen atom)	4.240
N-H	COC1=C(C(F)F)C=C(N)[N]1 + [H] (hydrogen atom)	2.924
N-H	COc1[nH]c([NH])cc1C(F)F + [H] (hydrogen atom)	3.321
C-H	COc1[nH]c(N)[c]c1C(F)F + [H] (hydrogen atom)	5.125
C-H	COc1[nH]c(N)cc1[C](F)F + [H] (hydrogen atom)	4.162